## Bond dissociation enthalpies of CN(C)C1OCCCCC1CO (calculated, gas phase, 298.15 K, from a machine-learned potential, ±0.5 kcal/mol)

{"bond": "C-N", "radicals_formed": "methyl radical ([CH3]) + C[N]C1OCCCCC1CO", "bond_dissociation_enthalpy_kcal_per_mol": 79.8}
{"bond": "C-N", "radicals_formed": "C[N]C + OCC1[CH]OCCCC1", "bond_dissociation_enthalpy_kcal_per_mol": 81.2}
{"bond": "C-C", "radicals_formed": "CN(C)C1[CH]CCCCO1 + [CH2]O", "bond_dissociation_enthalpy_kcal_per_mol": 85.9}
{"bond": "C-O", "radicals_formed": "[CH2]C1CCCCOC1N(C)C + hydroxyl radical ([OH])", "bond_dissociation_enthalpy_kcal_per_mol": 97.3}
{"bond": "C-H", "radicals_formed": "[CH2]N(C)C1OCCCCC1CO + hydrogen atom ([H])", "bond_dissociation_enthalpy_kcal_per_mol": 97.5}
{"bond": "C-H", "radicals_formed": "CN(C)[C]1OCCCCC1CO + hydrogen atom ([H])", "bond_dissociation_enthalpy_kcal_per_mol": 93.7}
{"bond": "C-H", "radicals_formed": "CN(C)C1O[CH]CCCC1CO + hydrogen atom ([H])", "bond_dissociation_enthalpy_kcal_per_mol": 96.6}
{"bond": "C-H", "radicals_formed": "CN(C)C1OC[CH]CCC1CO + hydrogen atom ([H])", "bond_dissociation_enthalpy_kcal_per_mol": 97.0}
{"bond": "C-H", "radicals_formed": "CN(C)C1OCC[CH]CC1CO + hydrogen atom ([H])", "bond_dissociation_enthalpy_kcal_per_mol": 97.0}
{"bond": "C-H", "radicals_formed": "CN(C)C1OCCC[CH]C1CO + hydrogen atom ([H])", "bond_dissociation_enthalpy_kcal_per_mol": 98.1}
{"bond": "C-H", "radicals_formed": "CN(C)C1OCCCC[C]1CO + hydrogen atom ([H])", "bond_dissociation_enthalpy_kcal_per_mol": 95.0}
{"bond": "C-H", "radicals_formed": "CN(C)C1OCCCCC1[CH]O + hydrogen atom ([H])", "bond_dissociation_enthalpy_kcal_per_mol": 92.6}
{"bond": "O-H", "radicals_formed": "CN(C)C1OCCCCC1C[O] + hydrogen atom ([H])", "bond_dissociation_enthalpy_kcal_per_mol": 107.4}